Geometry (computed, gas phase, Å, at the energy minimum):

CP(C)[C@@H]1C[C@@H]2CC[C@H](Oc3nccnn3)[C@@]21[N+](=O)[O-], C12H17N4O3P:

Rotational constants (GHz): 0.456, 0.250, 0.213

37
CP(C)[C@@H]1C[C@@H]2CC[C@H](Oc3nccnn3)[C@@]21[N+](=O)[O-]
C 1.1778 2.1887 -2.9369
P 1.1020 0.9093 -1.6158
C 0.9838 -0.5816 -2.6757
C -0.6770 1.1998 -1.2006
C -0.9611 2.5488 -0.4827
C -1.8123 1.8243 0.5867
C -1.2172 1.8173 1.9940
C -0.0391 0.8440 1.8937
C -0.6301 -0.2657 1.0337
O 0.3054 -1.1441 0.4107
C 0.8711 -2.0890 1.1603
N 1.7052 -2.8866 0.4795
C 2.2613 -3.8262 1.2154
C 1.9741 -3.9441 2.5794
N 1.1379 -3.1144 3.1789
N 0.5676 -2.1517 2.4514
C -1.4085 0.4681 -0.0537
N -2.5381 -0.4071 -0.5058
O -3.4342 -0.5970 0.3049
O -2.4887 -0.8904 -1.6250
H 2.1479 2.1322 -3.4297
H 0.3945 2.0514 -3.6849
H 1.0835 3.1829 -2.5007
H 1.9189 -0.6867 -3.2262
H 0.1584 -0.5080 -3.3852
H 0.8507 -1.4645 -2.0553
H -1.2685 1.0970 -2.1111
H -0.0672 3.0151 -0.0655
H -1.4927 3.2819 -1.0834
H -2.8750 2.0476 0.5558
H -0.9175 2.8141 2.3144
H -1.9500 1.4383 2.7074
H 0.8068 1.2912 1.3689
H 0.2994 0.4675 2.8545
H -1.3340 -0.8500 1.6282
H 2.9469 -4.5032 0.7226
H 2.4178 -4.7093 3.1980

CP(C)[C@@H]1C[C@H]2CC[C@@H](Oc3nccnn3)[C@@]21[N+](=O)[O-], C12H17N4O3P:

Rotational constants (GHz): 0.439, 0.303, 0.217

37
CP(C)[C@@H]1C[C@H]2CC[C@@H](Oc3nccnn3)[C@@]21[N+](=O)[O-]
C 2.7334 1.0421 0.7692
P 2.2569 -0.5326 -0.0354
C 3.4150 -1.6312 0.8819
C 0.6975 -0.9284 0.8929
C 0.3540 -2.4691 0.9208
C -0.4374 -2.1969 -0.3774
C -1.6732 -2.6159 -1.1545
C -2.0170 -1.2532 -1.8397
C -1.1264 -0.1239 -1.2254
O -1.9749 1.0143 -1.0935
C -1.4262 2.1756 -0.7411
N -2.3097 3.1752 -0.6238
C -1.7727 4.3226 -0.2694
C -0.3953 4.4427 -0.0537
N 0.4118 3.4082 -0.2038
N -0.1144 2.2340 -0.5573
C -0.6294 -0.7722 0.0692
N -1.7221 -0.5729 1.1066
O -1.6801 0.4955 1.6978
O -2.5694 -1.4334 1.2876
H 2.0750 1.8475 0.4575
H 2.7162 0.9530 1.8568
H 3.7476 1.2890 0.4538
H 4.4302 -1.3060 0.6537
H 3.3194 -2.6656 0.5595
H 3.2654 -1.5737 1.9615
H 0.6827 -0.4125 1.8523
H -0.2837 -2.7097 1.7692
H 1.1769 -3.1754 0.8667
H 0.3507 -2.0835 -1.1332
H -2.4865 -2.9464 -0.5192
H -1.4591 -3.3890 -1.8891
H -1.8623 -1.2924 -2.9156
H -3.0560 -0.9814 -1.6656
H -0.2644 0.1217 -1.8440
H -2.4370 5.1692 -0.1535
H 0.0644 5.3746 0.2383